**Enthalpies of isomers, calculated (gas phase, 298.15 K, machine-learned potential, ±1.2 kJ/mol)**

C4H5ClO2S:

isomer: relative enthalpy (kJ/mol)
O=CCOC(=S)CCl: 0.0
O=S1(=O)CCC=C1Cl: 2.9
CS(=O)(=O)[C@@H]1C=C1Cl: 183.4

C9H7F3:

C#C/C=C/C=C/C=C/C(F)(F)F: 0.0
C#C/C=C/C=C\C=C\C(F)(F)F: 6.7
C#C/C=C/C=C/C=C\C(F)(F)F: 11.2
C#C/C=C/C=C\C=C/C(F)(F)F: 19.6

C13H22N4S:

C[C@@H]1CNCC[C@H](/N=N/c2ccsc2N(C)C)C1: 0.0
C[C@@H]1CNCC[C@@H](/N=N/c2ccsc2N(C)C)C1: 0.9